Star of single atoms of H, H20, calculated:

Start (Å):
H (-0.43, 3.11, 0.07); H (-0.70, 1.89, 0.03); H (-1.18, 0.81, 0.08); H (-1.56, -0.41, -0.06); H (-1.96, -1.53, -0.02); H (-2.30, -2.75, -0.05); H (-1.10, -2.45, 0.01); H (-0.17, -1.65, 0.04); H (0.95, -1.11, -0.04); H (1.89, -0.28, 0.10); H (3.02, 0.47, 0.11); H (3.91, 1.24, 0.01); H (1.89, 1.22, -0.08); H (0.64, 1.31, 0.08); H (-1.83, 1.33, -0.07); H (-3.18, 1.35, -0.05); H (-2.94, 0.50, -0.07); H (1.09, -2.38, 0.05); H (2.15, -3.11, -0.06); H (1.95, -1.58, 0.06)

Relaxed: 10 H2 (hydrogen)
Energy released: 1821 kJ/mol, ±2%